**Electron affinities of radicals (computed, isolated molecules, 298.15 K, ±0.02 eV)**

radical: anion | electron affinity (eV)
[CH2]C(=O)OCNCS: [CH2-]C(=O)OCNCS | 2.090
CC(=O)OCNC[S]: CC(=O)OCNC[S-] | 2.216
CN=C[NH]: CN=C[NH-] | 1.927